Computed positions (Å) and forces (eV/Å, ±0.009), a distorted molecule. Atoms in the order of the SMILES, hydrogens last

**CC(C)C(=O)C[N+](=O)[O-]**

Energy above the relaxed shape: 9.540 eV

| atom | x (Å) | y (Å) | z (Å) | Fx (eV/Å) | Fy (eV/Å) | Fz (eV/Å) |
| --- | --- | --- | --- | --- | --- | --- |
| C1 | -1.110 | -0.732 | 1.110 | 9.447 | 5.634 | 3.188 |
| C2 | -0.728 | -0.122 | -0.156 | 0.890 | 1.438 | -6.649 |
| C3 | -2.017 | 0.601 | -0.918 | 22.130 | 22.501 | 4.778 |
| C4 | 0.470 | 1.134 | -0.148 | 1.377 | -19.873 | 2.643 |
| O5 | 0.420 | 2.196 | -0.167 | -1.471 | 15.749 | -0.887 |
| C6 | 1.944 | 0.332 | 0.244 | -0.775 | 4.440 | 2.802 |
| N7 | 2.008 | -0.959 | -0.417 | -0.908 | -0.776 | 15.878 |
| O8 | 2.055 | -1.953 | 0.364 | -1.235 | 0.252 | -0.365 |
| O9 | 2.361 | -0.955 | -1.432 | 3.847 | -0.363 | -15.930 |
| H10 | -1.349 | 0.198 | 1.690 | -0.422 | -1.429 | 0.383 |
| H11 | -0.036 | -1.231 | 1.587 | -3.190 | 1.249 | -0.972 |
| H12 | -1.751 | -1.406 | 1.013 | -5.671 | -5.465 | -0.483 |
| H13 | -0.241 | -1.030 | -1.067 | -1.502 | 2.704 | 2.760 |
| H14 | -2.517 | 0.019 | -0.969 | -20.180 | -21.438 | -2.286 |
| H15 | -1.590 | 0.998 | -1.827 | -0.426 | -0.148 | -0.435 |
| H16 | -2.236 | 1.547 | -0.258 | -0.238 | -2.090 | -1.209 |
| H17 | 2.710 | 1.103 | -0.181 | -1.009 | -1.981 | 0.544 |
| H18 | 2.093 | 0.325 | 1.499 | -0.667 | -0.402 | -3.760 |